# Computed geometry of C#C[C@@]1(OC)c2nnn(C(C)=O)c2[C@](O)(C(C)=O)[C@@H]1OC(F)(F)F, C13H12F3N3O5 (isolated molecules, Å, at the energy minimum)

36
C#C[C@@]1(OC)c2nnn(C(C)=O)c2[C@](O)(C(C)=O)[C@@H]1OC(F)(F)F
N -0.618 -2.231 1.057
F 3.914 1.160 -0.177
H 0.137 0.167 -2.335
O -3.509 1.021 0.399
H 0.975 -2.989 -0.896
O -0.649 2.254 1.114
O -1.181 2.871 -1.321
F 2.998 3.020 0.362
H 2.079 -2.623 -2.245
C -4.477 -0.915 1.461
C -0.362 1.255 0.188
H 2.719 -2.806 -0.594
C -0.783 0.750 -2.345
H 1.515 1.321 1.195
C -0.911 -0.079 0.565
O 1.825 1.557 -0.837
C 3.223 -1.379 2.059
H -0.898 1.284 -3.283
N -1.878 -1.974 1.208
C 1.878 -2.454 -1.192
H -4.248 -1.158 2.497
C -3.390 -0.071 0.882
C 2.404 -1.053 1.239
C 1.383 -0.652 0.264
H -1.038 2.978 0.596
H -4.543 -1.856 0.919
C -0.003 -1.076 0.660
F 3.484 2.624 -1.699
O 1.714 -1.047 -1.048
H 3.950 -1.663 2.779
C 3.041 2.079 -0.583
C 1.172 0.915 0.245
H -1.619 0.058 -2.221
N -2.088 -0.650 0.910
C -0.808 1.727 -1.216
H -5.408 -0.365 1.392

Rotational constants (GHz): 0.392, 0.205, 0.164